**Computed bonds broken and formed (gas phase, 298.15 K, bond dissociation enthalpies in kcal/mol, ±0.5 kcal/mol)**

CN(C)c1cc(C(=O)O)cc(CO)n1 + CCl (chloromethane) -> CN(C)C (trimethylamine) + O=C(O)c1cc(Cl)nc(CO)c1
Broken: N-C in CN(C)c1cc(C(=O)O)cc(CO)n1 98.5, C-Cl in CCl (chloromethane) 83.6
Formed: N-C in CN(C)C (trimethylamine) 78.8, C-Cl in O=C(O)c1cc(Cl)nc(CO)c1 93.4
ΔH = 182.1 - 172.2 = 9.9 kcal/mol

FC(F)(F)c1csc(Br)n1 + Br (hydrogen bromide) -> BrBr (bromine) + FC(F)(F)c1cscn1
Broken: Br-C in FC(F)(F)c1csc(Br)n1 78.7, Br-H in Br (hydrogen bromide) 87.2
Formed: Br-Br in BrBr (bromine) 46.0, C-H in FC(F)(F)c1cscn1 112.6
ΔH = 165.9 - 158.6 = 7.3 kcal/mol

CCCCN[N+](=O)[O-] + CCl (chloromethane) -> C (methane) + CCCC(Cl)N[N+](=O)[O-]
Broken: H-C in CCCCN[N+](=O)[O-] 94.0, C-Cl in CCl (chloromethane) 83.6
Formed: H-C in C (methane) 104.7, C-Cl in CCCC(Cl)N[N+](=O)[O-] 79.6
ΔH = 177.6 - 184.3 = -6.7 kcal/mol